Bond strengths, calculated (gas phase, 298.15 K, from a machine-learned potential, ±0.5 kcal/mol):

CN=C(C)OC(C)=O

| bond | radicals formed | bond dissociation enthalpy (kcal/mol) |
| --- | --- | --- |
| C-N | [CH3] + CC(=[N])OC(C)=O | 80.5 |
| C-C | CN=[C]OC(C)=O + [CH3] | 94.8 |
| C-O | C[C]=NC + CC([O])=O | 90.4 |
| C-O | CN=C(C)[O] + C[C]=O | 79.3 |
| C-C | CN=C(C)O[C]=O + [CH3] | 93.0 |
| C-H | [CH2]N=C(C)OC(C)=O + [H] | 89.8 |
| C-H | [CH2]C(=NC)OC(C)=O + [H] | 95.7 |
| C-H | [CH2]C(=O)OC(C)=NC + [H] | 98.8 |

C[Si](C)(C)N=CC=CC1CCC1

| bond | radicals formed | bond dissociation enthalpy (kcal/mol) |
| --- | --- | --- |
| C-Si | [CH3] + C[Si](C)N=CC=CC1CCC1 | 92.6 |
| N-Si | C[Si](C)C + [N]=CC=CC1CCC1 | 93.2 |
| C-C | [CH]=N[Si](C)(C)C + [CH]=CC1CCC1 | 99.4 |
| C-C | [CH]=CC=N[Si](C)(C)C + [CH]1CCC1 | 103.7 |
| C-H | [CH2][Si](C)(C)N=CC=CC1CCC1 + [H] | 101.5 |
| C-H | C[Si](C)(C)N=[C]C=CC1CCC1 + [H] | 91.5 |
| C-H | C[Si](C)(C)N=C[C]=CC1CCC1 + [H] | 107.8 |
| C-H | C[Si](C)(C)N=CC=[C]C1CCC1 + [H] | 108.8 |
| C-H | C[Si](C)(C)N=CC=C[C]1CCC1 + [H] | 83.2 |
| C-H | C[Si](C)(C)N=CC=CC1[CH]CC1 + [H] | 100.7 |
| C-H | C[Si](C)(C)N=CC=CC1C[CH]C1 + [H] | 100.4 |

CC(C)(C)c1cccc(NC(=O)CCl)c1

| bond | radicals formed | bond dissociation enthalpy (kcal/mol) |
| --- | --- | --- |
| C-C | [CH3] + C[C](C)c1cccc(NC(=O)CCl)c1 | 76.0 |
| C-C | C[C](C)C + O=C(CCl)Nc1c[c]ccc1 | 98.8 |
| C-N | CC(C)(C)c1c[c]ccc1 + [NH]C(=O)CCl | 113.4 |
| C-N | CC(C)(C)c1cccc([NH])c1 + O=[C]CCl | 85.6 |
| C-C | CC(C)(C)c1cccc(N[C]=O)c1 + [CH2]Cl | 85.2 |
| C-Cl | [CH2]C(=O)Nc1cccc(C(C)(C)C)c1 + [Cl] | 79.8 |
| C-H | [CH2]C(C)(C)c1cccc(NC(=O)CCl)c1 + [H] | 102.3 |
| C-H | CC(C)(C)c1[c]ccc(NC(=O)CCl)c1 + [H] | 112.1 |
| C-H | CC(C)(C)c1c[c]cc(NC(=O)CCl)c1 + [H] | 112.6 |
| C-H | CC(C)(C)c1cc[c]c(NC(=O)CCl)c1 + [H] | 113.6 |
| N-H | CC(C)(C)c1cccc([N]C(=O)CCl)c1 + [H] | 98.7 |
| C-H | CC(C)(C)c1cccc(NC(=O)[CH]Cl)c1 + [H] | 93.1 |
| C-H | CC(C)(C)c1[c]c(NC(=O)CCl)ccc1 + [H] | 111.8 |